Torsional energies, computed (isolated molecules, the rest relaxed at each angle, atoms numbered as in the SMILES, hydrogens last, ±0.4 kJ/mol)

**CS/C=N/O**

C1-S2-C3-N4 angle (degrees)  relative energy (kJ/mol)
0                            0.0
60                           19.6
120                          16.6
180                          12.7
240                          16.6
300                          19.6

**FC(F)(F)c1ccc([C@@H]2COCO2)cc1**

C7-C8-C9-C10 angle (degrees)  relative energy (kJ/mol)
0                             7.9
60                            0.5
120                           2.1
180                           7.7
240                           0.6
300                           2.2